## Conformers of Clc1cc2ccccc2nc1CCc1ccc2c(n1)[C@H]1CS[C@@H]1C2 (computed, gas phase, atoms numbered as in the SMILES, hydrogens last, from a machine-learned potential, ±0.004 eV)

conformer	shape	ΔE (eV)
1	N10-C11-C12-C13 95°; C11-C12-C13-C14 -50°; C12-C13-C14-C15 -90°	0.000
2	N10-C11-C12-C13 -80°; C11-C12-C13-C14 -63°; C12-C13-C14-C15 -97°	0.046
3	N10-C11-C12-C13 -99°; C11-C12-C13-C14 59°; C12-C13-C14-C15 -101°	0.053
4	N10-C11-C12-C13 -46°; C11-C12-C13-C14 -55°; C12-C13-C14-C15 158°	0.056